## Isomers, computed (gas phase, 298.15 K)

### C9H19N2P (±0.9 kJ/mol)

| isomer | ΔH relative to the lowest isomer listed (kJ/mol) |
| --- | --- |
| CP(C)[C@@H]1NC[C@H]2NCCC[C@H]12 | 19 |
| CP(C)[C@@H]1NC[C@@H]2NCCC[C@@H]21 | 17 |
| CP(C)[C@@H]1NC[C@@H]2NCCC[C@H]21 | 15 |
| CP(C)[C@@H]1NC[C@H]2NCCC[C@@H]12 | 0 |

### C15H21N3S (±3 kJ/mol)

| isomer | ΔH relative to the lowest isomer listed (kJ/mol) |
| --- | --- |
| C(=C\[C@@]12CCCCS[C@@H]1NCCC2)/c1ccnnc1 | 186 |
| C(=N\c1cncc(SC2CCC2)c1)/[C@@H]1CCCNC1 | 184 |
| CN(C)[C@@]1(Cc2cccc3c[nH]nc23)CCCSC1 | 114 |
| Cc1ccc(CCc2csc([C@@H](C)CCN)n2)cn1 | 0 |

### C8H14 (±1.5 kJ/mol)

| isomer | ΔH relative to the lowest isomer listed (kJ/mol) |
| --- | --- |
| CCC#CCC(C)C | 62 |
| CC(C)/C=C/C1CC1 | 56 |
| CC/C=C/C1CCC1 | 51 |
| C=C/C=C/C(C)(C)C | 4 |
| C=C(C)/C=C/C(C)C | 0 |

### C6H5BrS (±1.5 kJ/mol)

| isomer | ΔH relative to the lowest isomer listed (kJ/mol) |
| --- | --- |
| C=Cc1ccc(Br)s1 | 77 |
| C=Cc1cscc1Br | 75 |
| Br/C=C\c1cccs1 | 66 |
| Sc1ccc(Br)cc1 | 1 |
| Sc1cccc(Br)c1 | 0 |
| Sc1ccccc1Br | 0 |

### C13H14O3 (±1.1 kJ/mol)

| isomer | ΔH relative to the lowest isomer listed (kJ/mol) |
| --- | --- |
| CC(=O)[C@@H]1COC(=O)[C@@H]1Cc1ccccc1 | 9 |
| CC(=O)[C@@H]1COC(=O)[C@H]1Cc1ccccc1 | 0 |

### C12H12F3NO2 (±1.2 kJ/mol)

| isomer | ΔH relative to the lowest isomer listed (kJ/mol) |
| --- | --- |
| C=C[C@@H](OC/C=C\c1ccncc1)OC(F)(F)F | 6 |
| C=C[C@@H](OC/C=C/c1ccncc1)OC(F)(F)F | 0 |

### C9H17NO2 (±2 kJ/mol)

| isomer | ΔH relative to the lowest isomer listed (kJ/mol) |
| --- | --- |
| CC(C)[C@@H]1CCCC[C@H]1[N+](=O)[O-] | 234 |
| CO[C@@H]1CCCC[C@@H]1NC(C)=O | 0 |

### C15H26BNO3S (±1.3 kJ/mol)

| isomer | ΔH relative to the lowest isomer listed (kJ/mol) |
| --- | --- |
| CN(CB(O)O)/C(=C\[C@@H]1CCCS1)[C@@H]1OCC[C@@H]2CC[C@@H]21 | 5 |
| CN(CB(O)O)/C(=C/[C@@H]1CCCS1)[C@@H]1OCC[C@H]2CC[C@H]21 | 0 |